# Conformers, calculated (isolated molecules, atoms numbered as in the SMILES, hydrogens last, ±0.1 kcal/mol)

## CC(C)CCN=[N+]=[N-]

| conformer | shape | energy above the lowest (kcal/mol) |
| --- | --- | --- |
| 1 | C1-C2-C4-C5 59°; C2-C4-C5-N6 56°; C4-C5-N6-N7 56° | 0.00 |
| 2 | C1-C2-C4-C5 60°; C2-C4-C5-N6 60°; C4-C5-N6-N7 -178° | 0.22 |
| 3 | C1-C2-C4-C5 -66°; C2-C4-C5-N6 -175°; C4-C5-N6-N7 -70° | 0.51 |
| 4 | C1-C2-C4-C5 175°; C2-C4-C5-N6 -175°; C4-C5-N6-N7 179° | 0.72 |
| 5 | C1-C2-C4-C5 63°; C2-C4-C5-N6 -180°; C4-C5-N6-N7 179° | 1.55 |

## C[C@H](CCO)N=[N+]=[N-]

| conformer | shape | energy above the lowest (kcal/mol) |
| --- | --- | --- |
| 1 | C1-C2-C3-C4 -178°; C2-C3-C4-O5 79°; C3-C4-O5-H17 -52°; C1-C2-N6-N7 -63°; hydrogen bond O5-H···N6 2.09 Å | 0.00 |
| 2 | C1-C2-C3-C4 -172°; C2-C3-C4-O5 -52°; C3-C4-O5-H17 79°; C1-C2-N6-N7 65° | 0.76 |
| 3 | C1-C2-C3-C4 -67°; C2-C3-C4-O5 -76°; C3-C4-O5-H17 51°; C1-C2-N6-N7 -62°; hydrogen bond O5-H···N6 2.07 Å | 0.92 |
| 4 | C1-C2-C3-C4 177°; C2-C3-C4-O5 -175°; C3-C4-O5-H17 -171°; C1-C2-N6-N7 -65° | 1.40 |
| 5 | C1-C2-C3-C4 177°; C2-C3-C4-O5 -176°; C3-C4-O5-H17 -174°; C1-C2-N6-N7 64° | 1.62 |

## C[C@H](F)N=[N+]=[N-]

| conformer | shape | energy above the lowest (kcal/mol) |
| --- | --- | --- |
| 1 | C1-C2-N4-N5 -175° | 0.00 |
| 2 | C1-C2-N4-N5 55° | 0.42 |

## C[C@H](N=[N+]=[N-])B(O)O

| conformer | shape | energy above the lowest (kcal/mol) |
| --- | --- | --- |
| 1 | C1-C2-N3-N4 60°; C1-C2-B6-O7 -57°; C2-B6-O7-H13 180°; C2-B6-O8-H14 0°; hydrogen bond O8-H···N3 2.19 Å | 0.00 |
| 2 | C1-C2-N3-N4 -25°; C1-C2-B6-O7 -46°; C2-B6-O7-H13 3°; C2-B6-O8-H14 0°; hydrogen bond O8-H···N3 2.25 Å | 4.90 |
| 3 | C1-C2-N3-N4 -61°; C1-C2-B6-O7 114°; C2-B6-O7-H13 -178°; C2-B6-O8-H14 179° | 6.02 |
| 4 | C1-C2-N3-N4 174°; C1-C2-B6-O7 127°; C2-B6-O7-H13 179°; C2-B6-O8-H14 -179° | 6.24 |
| 5 | C1-C2-N3-N4 161°; C1-C2-B6-O7 7°; C2-B6-O7-H13 178°; C2-B6-O8-H14 -175° | 6.66 |

## C[C@H](N=[N+]=[N-])C(F)(F)F

| conformer | shape | energy above the lowest (kcal/mol) |
| --- | --- | --- |
| 1 | C1-C2-N3-N4 159°; C1-C2-C6-F7 177° | 0.00 |
| 2 | C1-C2-N3-N4 -46°; C1-C2-C6-F7 -57° | 0.18 |

## C[C@H](N=[N+]=[N-])C1CC1

| conformer | shape | energy above the lowest (kcal/mol) |
| --- | --- | --- |
| 1 | C1-C2-N3-N4 178°; C1-C2-C6-C7 -155° | 0.00 |
| 2 | C1-C2-N3-N4 146°; C1-C2-C6-C7 80° | 1.10 |
| 3 | C1-C2-N3-N4 -64°; C1-C2-C6-C7 -35° | 1.53 |
| 4 | C1-C2-N3-N4 177°; C1-C2-C6-C7 41° | 1.98 |
| 5 | C1-C2-N3-N4 66°; C1-C2-C6-C7 -32° | 2.21 |